## Geometry, calculated (gas phase, Å, at the energy minimum)

29
C8H13N3O4S
C 1.9389 1.3150 1.9120
N -2.6577 -1.9112 -2.6126
H 1.1525 -0.7677 0.2507
O -0.8591 -0.3026 0.0493
C -0.9775 -2.6962 -0.1535
O -1.9928 -2.7370 0.8206
H 2.6974 0.5321 1.9525
N -3.8681 -1.5152 -3.0858
C 0.5530 0.7211 1.6776
H 1.6127 3.0896 0.7252
H 3.8617 3.1937 0.1924
H -0.2091 1.5029 1.7331
C -2.2705 -1.1546 -1.6202
H -1.8956 -1.9487 1.3626
H 1.9734 1.8671 2.8499
H -1.1675 -3.5021 -0.8588
O 2.2404 1.5588 -0.4716
C -0.9828 -1.3620 -0.8899
H -0.1667 -1.3416 -1.6178
H 0.9344 0.7000 -1.7464
H 0.2183 1.9618 -0.7261
C 2.3095 2.2382 0.7734
C 0.9241 1.1215 -0.7429
H 0.0111 -2.8443 0.2930
C 0.4856 0.0998 0.2985
O 3.6153 2.6630 0.9540
H 0.3134 -0.0222 2.4376
N -4.3921 -0.5109 -2.4937
S -3.4022 0.0519 -1.2629

Structure: OC[C@H](O[C@@H]1CC[C@@H](O)OC1)c1nnns1